Conformers of CN(C)[C@@H]1C[C@@H](CO)OC1=O, computed (gas phase, atoms numbered as in the SMILES, hydrogens last, ±0.1 kcal/mol)

conformer,shape,ΔE (kcal/mol)
1,C1-N2-C4-C5 -172°; C5-C6-C7-O8 57°; C6-C7-O8-H24 66°,0.00
2,C1-N2-C4-C5 166°; C5-C6-C7-O8 55°; C6-C7-O8-H24 64°,0.18
3,C1-N2-C4-C5 -171°; C5-C6-C7-O8 179°; C6-C7-O8-H24 -57°,0.43
4,C1-N2-C4-C5 73°; C5-C6-C7-O8 47°; C6-C7-O8-H24 161°,0.80
5,C1-N2-C4-C5 -73°; C5-C6-C7-O8 179°; C6-C7-O8-H24 -59°,0.82